Conformers of N#C[C@H]1c2nnoc2CCC[C@@H]1NCS(=O)(=O)NC(F)(F)F (calculated, isolated molecules, atoms numbered as in the SMILES, hydrogens last, from a machine-learned potential, ±0.4 kJ/mol):

| conformer | shape | energy above the lowest (kJ/mol) |
| --- | --- | --- |
| 1 | C11-C12-N13-C14 -176°; C12-N13-C14-S15 -59°; N13-C14-S15-O16 57°; C14-S15-N18-C19 -91°; S15-N18-C19-F20 -68° | 0.00 |
| 2 | C11-C12-N13-C14 56°; C12-N13-C14-S15 63°; N13-C14-S15-O16 -77°; C14-S15-N18-C19 94°; S15-N18-C19-F20 -52° | 2.38 |
| 3 | C11-C12-N13-C14 55°; C12-N13-C14-S15 63°; N13-C14-S15-O16 168°; C14-S15-N18-C19 90°; S15-N18-C19-F20 68° | 2.38 |
| 4 | C11-C12-N13-C14 154°; C12-N13-C14-S15 -75°; N13-C14-S15-O16 -174°; C14-S15-N18-C19 -93°; S15-N18-C19-F20 -68° | 3.97 |
| 5 | C11-C12-N13-C14 77°; C12-N13-C14-S15 -121°; N13-C14-S15-O16 -163°; C14-S15-N18-C19 -69°; S15-N18-C19-F20 53° | 8.43 |